Calculated positions (Å) and forces (kcal/mol/Å, ±0.2), distorted molecules. Atoms in the order of the SMILES, hydrogens last

CN(C)[C@H]1CO[C@H](OS(=O)(=O)O)C1:

Energy above the relaxed shape: 12.2 kcal/mol

atom x y z Fx Fy Fz
C1 0.664 2.601 1.206 14.2 -50.5 11.8
N2 1.010 1.801 0.013 -69.2 -0.7 11.4
C3 2.392 1.636 -0.127 32.2 43.4 44.5
C4 0.337 0.501 0.126 -20.4 17.1 -43.6
C5 -1.214 0.619 0.126 17.7 -8.0 30.0
O6 -1.723 -0.476 -0.644 -1.7 -7.6 -9.2
C7 -0.656 -1.275 -1.151 4.9 40.5 19.0
O8 -0.337 -2.313 -0.223 -11.2 -9.9 -3.7
S9 -1.501 -3.375 -0.016 34.6 -41.4 111.8
O10 -2.094 -3.650 -1.237 -22.2 -7.0 -51.0
O11 -0.960 -4.417 0.838 -18.9 44.9 -41.4
O12 -2.519 -2.588 0.922 8.9 10.4 -26.6
C13 0.530 -0.343 -1.135 35.7 -47.1 26.5
H14 1.168 3.522 1.165 10.8 29.6 -2.7
H15 -0.401 2.734 1.325 -4.2 2.6 -6.0
H16 1.025 2.062 2.131 -5.4 10.0 -12.5
H17 2.843 2.649 -0.116 -0.6 -12.4 -3.4
H18 2.658 1.170 -1.015 9.6 -21.7 -36.1
H19 2.819 1.112 0.737 6.1 -6.7 0.1
H20 0.685 -0.049 0.962 7.9 -12.9 27.1
H21 -1.521 1.566 -0.282 -4.0 5.5 -11.8
H22 -1.617 0.541 1.147 1.3 -0.8 -6.9
H23 -0.954 -1.649 -2.112 -2.9 -10.2 -4.4
H24 -2.741 -1.771 0.407 1.5 -10.1 10.8
H25 0.511 0.259 -1.987 -0.4 24.9 -32.1
H26 1.484 -0.953 -1.121 -24.3 17.9 -1.7

Bond to hydrogen, length, relaxed length, force on H away from its neighbour:
C1–H14 1.051 1.088 31.2
C1–H15 1.080 1.088 3.8
C1–H16 1.130 1.101 -16.7
C3–H17 1.109 1.087 -11.6
C3–H18 1.038 1.088 43.1
C3–H19 1.097 1.101 5.7
C4–H20 1.059 1.100 30.7
C5–H21 1.076 1.089 10.5
C5–H22 1.100 1.088 -6.8
C7–H23 1.073 1.085 8.3
O12–H24 0.991 0.976 -14.3
C13–H25 1.043 1.090 40.6
C13–H26 1.132 1.085 -30.1

N#Cc1ccc(/C=C\[C@H](O)CCO)cc1:

Energy above the relaxed shape: 201.7 kcal/mol

atom x y z Fx Fy Fz
N1 -0.334 -5.937 0.642 -74.7 -387.8 -28.7
C2 -0.116 -4.906 0.669 50.7 231.8 7.0
C3 0.001 -3.658 1.033 95.9 123.4 -120.5
C4 -0.375 -3.154 2.122 -84.5 123.7 183.9
C5 -0.217 -1.546 2.356 -64.2 -126.5 125.0
C6 0.503 -0.747 1.673 26.2 -12.4 -176.7
C7 0.662 0.658 1.938 -29.6 27.3 -264.1
C8 0.600 1.729 1.024 -45.0 -162.7 -41.1
C9 0.098 1.627 -0.541 127.9 -143.7 52.3
O10 1.435 1.393 -1.298 -44.3 19.3 27.4
C11 -0.599 2.782 -0.924 154.4 65.2 -51.2
C12 -1.237 2.667 -2.105 -50.1 -21.3 -240.4
O13 -0.113 2.467 -3.142 -62.9 -0.4 -57.5
C14 0.833 -1.436 0.267 -17.3 20.3 119.5
C15 0.735 -2.728 0.061 -13.9 -96.8 -45.2
H16 -0.983 -3.703 3.012 38.2 28.3 -56.6
H17 -0.596 -1.141 3.350 3.9 -23.0 -26.7
H18 0.776 0.715 2.840 37.7 48.5 227.9
H19 0.782 2.639 1.340 18.6 103.9 36.3
H20 -0.439 0.577 -0.739 13.2 57.8 16.2
H21 1.280 1.844 -2.138 0.8 -6.6 -1.6
H22 -1.280 2.835 -0.315 -158.3 38.9 166.0
H23 0.058 3.677 -1.007 -8.7 -10.3 17.5
H24 -1.736 1.723 -2.369 -14.7 5.1 31.9
H25 -1.876 3.487 -2.640 24.0 -20.7 46.7
H26 -0.671 2.225 -3.995 51.0 17.4 57.0
H27 1.397 -0.882 -0.320 52.5 60.7 -69.7
H28 1.149 -3.282 -0.967 -26.9 40.6 65.6

Bond to hydrogen, length, relaxed length, force on H away from its neighbour:
C4–H16 1.210 1.081 -73.7
C5–H17 1.138 1.081 -32.8
C7–H18 0.911 1.084 233.4
C8–H19 0.980 1.084 111.6
C9–H20 1.196 1.098 -59.4
O10–H21 0.966 0.964 -1.8
C11–H22 0.915 1.092 230.5
C11–H23 1.113 1.092 -14.7
C12–H24 1.100 1.094 -5.4
C12–H25 1.169 1.093 -49.0
O13–H26 1.048 0.957 -77.6
C14–H27 0.985 1.082 105.8
C15–H28 1.239 1.081 -81.6

C=CCC(=O)C(=C)C:

Energy above the relaxed shape: 6.3 kcal/mol

atom x y z Fx Fy Fz
C1 0.207 0.110 -3.382 -0.3 0.4 0.5
C2 0.262 -0.617 -2.269 0.0 0.2 -0.6
C3 -0.458 -0.257 -1.010 -0.5 -0.4 -0.6
C4 0.455 -0.239 0.204 2.0 0.2 2.3
O5 1.626 -0.550 0.113 1.9 -0.8 -1.0
C6 -0.103 0.157 1.530 -47.8 7.4 -16.0
C7 -1.450 0.472 1.610 106.9 -1.2 112.6
C8 0.871 0.166 2.667 -5.7 1.3 0.9
H9 0.731 -0.191 -4.277 0.1 -0.1 -0.1
H10 -0.363 1.030 -3.424 0.1 -0.1 -0.1
H11 0.852 -1.524 -2.247 0.1 -0.1 0.3
H12 -0.943 0.715 -1.112 0.2 0.2 -0.3
H13 -1.255 -0.980 -0.809 0.2 -0.1 0.0
H14 -2.087 0.462 0.847 -54.8 -1.3 -67.4
H15 -1.790 0.752 2.643 -0.7 -5.8 -29.8
H16 1.683 0.865 2.469 -0.8 -0.1 -0.6
H17 0.377 0.445 3.594 -0.1 0.2 0.6
H18 1.330 -0.815 2.785 -0.8 0.3 -0.5

Bond to hydrogen, length, relaxed length, force on H away from its neighbour:
C1–H9 1.080 1.080 0.2
C1–H10 1.083 1.083 -0.1
C2–H11 1.082 1.082 0.1
C3–H12 1.091 1.091 0.1
C3–H13 1.095 1.095 -0.1
C7–H14 0.994 1.081 86.9
C7–H15 1.123 1.080 -28.6
C8–H16 1.090 1.090 -0.6
C8–H17 1.087 1.087 0.6
C8–H18 1.089 1.089 -0.7